**Calculated enthalpies of homolysis (isolated molecules, 298.15 K, some bonds left out, ±0.02 eV)**

**C=CC=NF**

bond	radicals formed	enthalpy of homolysis (eV)
F-N	C=CC=[N] + fluorine atom ([F])	2.976
C-H	[CH]=CC=NF + hydrogen atom ([H])	4.874
C-H	C=[C]C=NF + hydrogen atom ([H])	4.534

**C=CC=NOC(F)(F)F**

bond	radicals formed	enthalpy of homolysis (eV)
C-C	vinyl radical ([CH]=C) + [CH]=NOC(F)(F)F	4.890
N-O	C=CC=[N] + [O]C(F)(F)F	2.774
C-O	C=CC=N[O] + F[C](F)F	3.457
C-F	C=CC=NO[C](F)F + fluorine atom ([F])	5.572
C-H	[CH]=CC=NOC(F)(F)F + hydrogen atom ([H])	4.867
C-H	C=[C]C=NOC(F)(F)F + hydrogen atom ([H])	4.510

**C=CC=NS**

bond	radicals formed	enthalpy of homolysis (eV)
C-C	vinyl radical ([CH]=C) + [CH]=NS	4.597
N-S	C=CC=[N] + sulfanyl radical ([SH])	2.539
C-H	[CH]=CC=NS + hydrogen atom ([H])	4.855
C-H	C=[C]C=NS + hydrogen atom ([H])	4.342
C-H	C=C[C]=NS + hydrogen atom ([H])	4.239
S-H	C=CC=N[S] + hydrogen atom ([H])	3.282

**C=CC=NS(C)(=O)=O**

bond	radicals formed	enthalpy of homolysis (eV)
C-C	vinyl radical ([CH]=C) + [CH]=NS(C)(=O)=O	4.639
N-S	C=CC=[N] + C[S](=O)=O	2.663
C-S	C=CC=N[S](=O)=O + methyl radical ([CH3])	3.258
C-H	[CH]=CC=NS(C)(=O)=O + hydrogen atom ([H])	4.778
C-H	C=[C]C=NS(C)(=O)=O + hydrogen atom ([H])	4.471
C-H	C=C[C]=NS(C)(=O)=O + hydrogen atom ([H])	4.304
C-H	[CH2]S(=O)(=O)N=CC=C + hydrogen atom ([H])	4.418

**C=CC=N[N+](=O)[O-]**

bond	radicals formed	enthalpy of homolysis (eV)
C-H	[CH]=CC=N[N+](=O)[O-] + hydrogen atom ([H])	4.874
C-H	C=[C]C=N[N+](=O)[O-] + hydrogen atom ([H])	4.565
N-N	C=CC=[N] + O=[N+][O-]	1.606

**C=CC=N[SiH3]**

bond	radicals formed	enthalpy of homolysis (eV)
C-C	vinyl radical ([CH]=C) + [CH]=N[SiH3]	4.312
N-Si	C=CC=[N] + [SiH3]	3.744
C-H	[CH]=CC=N[SiH3] + hydrogen atom ([H])	4.868
C-H	C=[C]C=N[SiH3] + hydrogen atom ([H])	4.629
C-H	C=C[C]=N[SiH3] + hydrogen atom ([H])	3.947
Si-H	C=CC=N[SiH2] + hydrogen atom ([H])	3.963

**C=CC=N[Si](C)(C)C**

bond	radicals formed	enthalpy of homolysis (eV)
C-C	vinyl radical ([CH]=C) + [CH]=N[Si](C)(C)C	4.100
N-Si	C=CC=[N] + C[Si](C)C	3.898
C-Si	C=CC=N[Si](C)C + methyl radical ([CH3])	3.862
C-H	[CH]=CC=N[Si](C)(C)C + hydrogen atom ([H])	4.703
C-H	C=[C]C=N[Si](C)(C)C + hydrogen atom ([H])	4.492
C-H	C=C[C]=N[Si](C)(C)C + hydrogen atom ([H])	3.710
C-H	[CH2][Si](C)(C)N=CC=C + hydrogen atom ([H])	4.247

**C=CC=Nc1ccco1**

bond	radicals formed	enthalpy of homolysis (eV)
C-C	vinyl radical ([CH]=C) + [CH]=Nc1ccco1	4.702
C-N	C=CC=[N] + [c]1ccco1	4.481
C-H	[CH]=CC=Nc1ccco1 + hydrogen atom ([H])	4.856
C-H	C=[C]C=Nc1ccco1 + hydrogen atom ([H])	4.323
C-H	C=C[C]=Nc1ccco1 + hydrogen atom ([H])	4.387
C-H	C=CC=Nc1[c]cco1 + hydrogen atom ([H])	5.238
C-H	C=CC=Nc1c[c]co1 + hydrogen atom ([H])	5.202
C-H	C=CC=Nc1cc[c]o1 + hydrogen atom ([H])	5.158